## Reaction enthalpies from bond strengths, computed (isolated molecules, 298.15 K, bond dissociation enthalpies in kJ/mol, machine-learned potential, ±2 kJ/mol)

C=CCOC(=O)CCN + hydrogen fluoride, F → C=CCOC(=O)CF + methylamine, CN: ΔH 81.6 kJ/mol
  broken: C-C in C=CCOC(=O)CCN 335.7, F-H in hydrogen fluoride, F 570.3
  formed: C-F in C=CCOC(=O)CF 436.6, C-H in methylamine, CN 387.8

C=CCOC(=O)CCO + hydrogen, [H][H] → COC(=O)CCO + ethylene, C=C: ΔH -27.0 kJ/mol
  broken: C-C in C=CCOC(=O)CCO 416.8, H-H in hydrogen, [H][H] 435.4
  formed: C-H in COC(=O)CCO 417.1, C-H in ethylene, C=C 462.1